**Computed vibrations (gas phase, harmonic)**

**c1cnc(C[C@@]23CCCC[C@@H]2CCCCN3)cn1, C15H23N3**

Vibrational wavenumbers, cm⁻¹: 32, 60, 69, 123, 140, 159, 190, 211, 225, 243, 308, 317, 347, 351, 374, 400, 412, 414, 436, 473, 508, 543, 588, 612, 631, 664, 667, 727, 778, 782, 800, 809, 847, 858, 871, 889, 894, 916, 942, 946, 951, 970, 987, 999, 1005, 1035, 1044, 1071, 1077, 1080, 1093, 1112, 1122, 1131, 1160, 1172, 1185, 1197, 1200, 1234, 1235, 1237, 1269, 1276, 1296, 1298, 1308, 1318, 1338, 1341, 1351, 1371, 1377, 1380, 1383, 1390, 1392, 1395, 1406, 1408, 1435, 1476, 1478, 1482, 1489, 1494, 1496, 1504, 1506, 1510, 1514, 1522, 1579, 1624, 2990, 3012, 3020, 3021, 3026, 3030, 3031, 3034, 3042, 3057, 3060, 3066, 3072, 3073, 3075, 3079, 3088, 3089, 3114, 3174, 3191, 3194, 3545
Zero-point energy: 230.7 kcal/mol
Entropy at 298.15 K (vibrations below 60 cm^-1 counted as 60): 514.0 J/(mol K)
Rotational constants (GHz): 0.753, 0.294, 0.250

**c1cnc(C[C@@]23CCCC[C@H]2CCCCN3)cn1, C15H23N3**

Vibrational wavenumbers, cm⁻¹: 48, 57, 72, 116, 136, 181, 191, 227, 248, 263, 290, 318, 333, 368, 384, 394, 411, 430, 465, 474, 494, 535, 548, 576, 619, 676, 711, 734, 779, 804, 827, 835, 851, 860, 866, 880, 900, 918, 942, 950, 964, 982, 986, 990, 1002, 1030, 1036, 1079, 1079, 1090, 1102, 1119, 1125, 1141, 1154, 1160, 1176, 1199, 1201, 1205, 1237, 1254, 1269, 1271, 1290, 1297, 1306, 1328, 1340, 1347, 1350, 1366, 1372, 1378, 1384, 1390, 1397, 1403, 1407, 1412, 1436, 1473, 1478, 1484, 1489, 1495, 1496, 1499, 1505, 1510, 1513, 1520, 1578, 1623, 2971, 2987, 3008, 3010, 3015, 3025, 3028, 3035, 3037, 3042, 3053, 3062, 3071, 3072, 3077, 3080, 3087, 3118, 3133, 3173, 3191, 3200, 3514
Zero-point energy: 230.8 kcal/mol
Entropy at 298.15 K (vibrations below 60 cm^-1 counted as 60): 510.7 J/(mol K)
Rotational constants (GHz): 0.591, 0.376, 0.309